Calculated conformers (isolated molecules, atoms numbered as in the SMILES, hydrogens last, ±0.4 kJ/mol):

**O=C(/C=C\S)OCOC(F)(F)F**

| conformer | shape | energy above the lowest (kJ/mol) |
| --- | --- | --- |
| 1 | O1-C2-C3-C4 0°; C3-C4-S5-H15 0°; O1-C2-O6-C7 0°; C2-O6-C7-O8 -179°; O6-C7-O8-C9 -91° | 0.0 |
| 2 | O1-C2-C3-C4 1°; C3-C4-S5-H15 0°; O1-C2-O6-C7 -4°; C2-O6-C7-O8 -82°; O6-C7-O8-C9 161° | 0.3 |
| 3 | O1-C2-C3-C4 -1°; C3-C4-S5-H15 -179°; O1-C2-O6-C7 2°; C2-O6-C7-O8 178°; O6-C7-O8-C9 -90° | 5.7 |
| 4 | O1-C2-C3-C4 0°; C3-C4-S5-H15 0°; O1-C2-O6-C7 0°; C2-O6-C7-O8 -179°; O6-C7-O8-C9 179° | 7.1 |

**CC(C)(C)[C@H]1C(=O)OC[C@H]1CC(=O)O**

| conformer | shape | energy above the lowest (kJ/mol) |
| --- | --- | --- |
| 1 | C1-C2-C5-C6 -172°; C9-C10-C11-C12 -68°; C10-C11-C12-O13 -7°; C11-C12-O14-H30 179° | 0.0 |
| 2 | C1-C2-C5-C6 70°; C9-C10-C11-C12 -67°; C10-C11-C12-O13 95°; C11-C12-O14-H30 178° | 5.9 |
| 3 | C1-C2-C5-C6 -57°; C9-C10-C11-C12 -152°; C10-C11-C12-O13 23°; C11-C12-O14-H30 -176° | 9.0 |
| 4 | C1-C2-C5-C6 175°; C9-C10-C11-C12 -170°; C10-C11-C12-O13 12°; C11-C12-O14-H30 -179° | 9.2 |